Vibrations (computed, gas phase, harmonic):

**O=Cc1ccc(CCO)o1, C7H8O3**

Vibrational wavenumbers, cm⁻¹: 36, 74, 122, 152, 200, 236, 291, 326, 370, 475, 492, 627, 653, 710, 764, 820, 873, 893, 935, 986, 1002, 1006, 1029, 1060, 1092, 1190, 1222, 1228, 1246, 1286, 1362, 1384, 1397, 1424, 1438, 1469, 1518, 1571, 1636, 1744, 2966, 3029, 3058, 3115, 3122, 3260, 3276, 3817
Zero-point energy: 88.6 kcal/mol
Entropy at 298.15 K (vibrations below 60 cm^-1 counted as 60): 404.4 J/(mol K)
Rotational constants (GHz): 3.298, 0.690, 0.655

**O=Cc1ccc(Cc2ccccc2)o1, C12H10O2**

Vibrational wavenumbers, cm⁻¹: 21, 30, 58, 109, 155, 225, 237, 261, 285, 332, 410, 475, 510, 613, 621, 628, 640, 691, 712, 765, 785, 819, 839, 860, 891, 932, 944, 980, 988, 998, 1006, 1007, 1020, 1034, 1050, 1101, 1173, 1198, 1200, 1212, 1231, 1241, 1247, 1333, 1344, 1363, 1398, 1436, 1486, 1489, 1536, 1563, 1634, 1635, 1656, 1740, 2962, 3040, 3081, 3173, 3174, 3188, 3199, 3210, 3263, 3276
Zero-point energy: 118.2 kcal/mol
Entropy at 298.15 K (vibrations below 60 cm^-1 counted as 60): 451.3 J/(mol K)
Rotational constants (GHz): 2.480, 0.291, 0.287

**O=Cc1ccc(OC(F)(F)F)o1, C6H3F3O3**

Vibrational wavenumbers, cm⁻¹: 15, 69, 113, 124, 193, 231, 295, 311, 373, 449, 533, 557, 615, 624, 670, 712, 757, 783, 795, 884, 916, 989, 1005, 1034, 1045, 1236, 1240, 1248, 1255, 1307, 1323, 1416, 1449, 1570, 1648, 1745, 2972, 3273, 3292
Zero-point energy: 55.9 kcal/mol
Entropy at 298.15 K (vibrations below 60 cm^-1 counted as 60): 418.2 J/(mol K)
Rotational constants (GHz): 3.226, 0.436, 0.412

**O=Cc1ccc(P(=O)(O)O)o1, C5H5O5P**

Vibrational wavenumbers, cm⁻¹: 45, 76, 100, 147, 158, 206, 235, 275, 300, 332, 376, 436, 458, 511, 581, 626, 672, 762, 837, 879, 914, 943, 958, 991, 1006, 1025, 1032, 1049, 1191, 1243, 1249, 1334, 1369, 1429, 1528, 1612, 1750, 2978, 3268, 3280, 3838, 3840
Zero-point energy: 65.5 kcal/mol
Entropy at 298.15 K (vibrations below 60 cm^-1 counted as 60): 432.8 J/(mol K)
Rotational constants (GHz): 2.555, 0.525, 0.480

**O=Cc1ccco1 (2-formylfuran), C5H4O2**

Vibrational wavenumbers, cm⁻¹: 149, 203, 241, 495, 607, 638, 757, 772, 850, 899, 904, 963, 1007, 1030, 1111, 1182, 1247, 1268, 1398, 1445, 1510, 1618, 1745, 2969, 3265, 3277, 3291
Zero-point energy: 49.8 kcal/mol
Entropy at 298.15 K (vibrations below 60 cm^-1 counted as 60): 317.9 J/(mol K)
Rotational constants (GHz): 8.258, 2.058, 1.647

**O=P(O)(O)Oc1ccc(CO)o1, C5H7O6P**

Vibrational wavenumbers, cm⁻¹: 37, 55, 62, 100, 144, 202, 218, 266, 294, 320, 340, 365, 410, 436, 442, 492, 536, 619, 635, 704, 749, 794, 854, 865, 930, 957, 962, 980, 1019, 1031, 1058, 1066, 1095, 1198, 1240, 1267, 1282, 1351, 1354, 1401, 1428, 1504, 1631, 1683, 3041, 3106, 3261, 3288, 3808, 3830, 3861
Zero-point energy: 83.7 kcal/mol
Entropy at 298.15 K (vibrations below 60 cm^-1 counted as 60): 459.9 J/(mol K)
Rotational constants (GHz): 1.618, 0.529, 0.450